Calculated reaction energies (gas phase, 298.15 K, ±0.04 eV)

reaction	ΔH (eV)	ΔG (eV)	log10 K
C=Cc1cccc(S(=O)(=O)NCCO)c1 + hydrogen, [H][H] -> CCc1cccc(S(=O)(=O)NCCO)c1	-1.239	-0.864	14.6
C=Cc1cccc(S(=O)(=O)NCCO)c1 -> C=CNS(=O)(=O)c1cccc(C=C)c1 + water, O	0.335	-0.186	3.1
C=Cc1cccc(S(=O)(=O)NCCO)c1 + water, O -> O=S(=O)(NCCO)c1cccc(CCO)c1	-0.444	0.071	-1.2
C=Cc1cccc(S(=O)(=O)NCCO)c1 + chlorine, ClCl -> C=Cc1cccc(S(=O)(=O)NCC(O)Cl)c1 + hydrogen chloride, Cl	-1.499	-1.461	24.7
C=Cc1cccc(S(=O)(=O)NCF)c1 + hydrogen bromide, Br -> O=S(=O)(NCF)c1cccc(CCBr)c1	-0.644	-0.179	3.0
C=Cc1cccc(S(=O)(=O)NCF)c1 + chlorine, ClCl -> C=Cc1cccc(S(=O)(=O)NCF)c1Cl + hydrogen chloride, Cl	-1.116	-1.066	18.0
C=Cc1cccc(S(=O)(=O)NCF)c1 + chlorine, ClCl -> C=Cc1cccc(S(=O)(=O)NC(F)Cl)c1 + hydrogen chloride, Cl	-1.212	-1.176	19.9
C=Cc1cccc(S(=O)(=O)NCF)c1 + water, O -> CC(O)c1cccc(S(=O)(=O)NCF)c1	-0.437	0.058	-1.0
C=Cc1cccc(S(=O)(=O)NCN(C)C)c1 + water, O -> CN(C)CNS(=O)(=O)c1cccc(CCO)c1	-0.299	0.196	-3.3
C=Cc1cccc(S(=O)(=O)NCN(C)C)c1 + nitric acid, O[N+](=O)[O-] -> C=Cc1ccc([N+](=O)[O-])c(S(=O)(=O)NCN(C)C)c1 + water, O	-1.130	-1.038	17.5
C=Cc1cccc(S(=O)(=O)NCN(C)C)c1 + hydrogen, [H][H] -> CCc1cccc(S(=O)(=O)NCN(C)C)c1	-1.237	-0.862	14.6
C=Cc1cccc(S(=O)(=O)NCN(C)C)c1 + hydrogen chloride, Cl -> CC(Cl)c1cccc(S(=O)(=O)NCN(C)C)c1	-0.588	-0.111	1.9
C=Cc1cccc(S(=O)(=O)NCNC(C)=O)c1 + hydrogen chloride, Cl -> CC(=O)NCNS(=O)(=O)c1cccc(C(C)Cl)c1	-0.635	-0.153	2.6
C=Cc1cccc(S(=O)(=O)NCNC(C)=O)c1 + methane, C -> C=Cc1cccc(S(=O)(=O)NCNC=O)c1 + ethane, CC	0.513	0.505	-8.5
C=Cc1cccc(S(=O)(=O)NCNC(C)=O)c1 + chlorine, ClCl -> C=Cc1cccc(S(=O)(=O)NC(Cl)NC(C)=O)c1 + hydrogen chloride, Cl	-1.130	-1.101	18.6
C=Cc1cccc(S(=O)(=O)NCNC(C)=O)c1 + chlorine, ClCl -> C=Cc1cccc(S(=O)(=O)NCNC(=O)CCl)c1 + hydrogen chloride, Cl	-0.997	-0.961	16.2
C=Cc1cccc(S(=O)(=O)NCOC(C)=O)c1 + hydrogen chloride, Cl -> CC(=O)OCNS(=O)(=O)c1cccc(C(C)Cl)c1	-0.497	-0.023	0.4
C=Cc1cccc(S(=O)(=O)NCOC(C)=O)c1 + chlorine, ClCl -> C=Cc1cccc(S(=O)(=O)NCOC(=O)CCl)c1 + hydrogen chloride, Cl	-0.849	-0.824	13.9
C=Cc1cccc(S(=O)(=O)NCOC(C)=O)c1 + water, O -> CC(=O)OCNS(=O)(=O)c1cccc(C(C)O)c1	-0.390	0.116	-2.0
C=Cc1cccc(S(=O)(=O)NCOC(C)=O)c1 + bromine, BrBr -> CC(=O)OCNS(=O)(=O)c1cccc(C(Br)CBr)c1	-1.155	-0.626	10.6
C=Cc1cccc(S(=O)(=O)NCOC)c1 + water, O -> COCNS(=O)(=O)c1cccc(CCO)c1	-0.297	0.194	-3.3
C=Cc1cccc(S(=O)(=O)NCOC)c1 + hydrogen bromide, Br -> COCNS(=O)(=O)c1cccc(CCBr)c1	-0.654	-0.157	2.6
C=Cc1cccc(S(=O)(=O)NCOC)c1 + hydrogen chloride, Cl -> COCNS(=O)(=O)c1cccc(CCCl)c1	-0.548	-0.064	1.1
C=Cc1cccc(S(=O)(=O)NCOC)c1 + water, O -> COCNS(=O)(=O)c1cccc(C(C)O)c1	-0.423	0.073	-1.2
C=Cc1cccc(S(=O)(=O)NCS)c1 + hydrogen chloride, Cl -> CC(Cl)c1cccc(S(=O)(=O)NCS)c1	-0.609	-0.126	2.1
C=Cc1cccc(S(=O)(=O)NCS)c1 + water, O -> O=S(=O)(NCS)c1cccc(CCO)c1	-0.300	0.192	-3.3
C=Cc1cccc(S(=O)(=O)NCS)c1 + hydrogen, [H][H] -> CCc1cccc(S(=O)(=O)NCS)c1	-1.244	-0.867	14.7
C=Cc1cccc(S(=O)(=O)NCS)c1 + nitric acid, O[N+](=O)[O-] -> C=Cc1cccc(S(=O)(=O)NCS)c1[N+](=O)[O-] + water, O	-1.030	-0.930	15.7
C=Cc1cccc(S(=O)(=O)NCSC)c1 + hydrogen, [H][H] -> CCc1cccc(S(=O)(=O)NCSC)c1	-1.238	-0.864	14.6
C=Cc1cccc(S(=O)(=O)NCSC)c1 + hydrogen chloride, Cl -> CSCNS(=O)(=O)c1cccc(CCCl)c1	-0.545	-0.081	1.4
C=Cc1cccc(S(=O)(=O)NCSC)c1 + water, O -> CSCNS(=O)(=O)c1cccc(CCO)c1	-0.319	0.177	-3.0
C=Cc1cccc(S(=O)(=O)NCSC)c1 + hydrogen bromide, Br -> CSCNS(=O)(=O)c1cccc(CCBr)c1	-0.681	-0.180	3.0
C=Cc1cccc(S(=O)(=O)NC[N+](=O)[O-])c1 + hydrogen chloride, Cl -> O=[N+]([O-])CNS(=O)(=O)c1cccc(CCCl)c1	-0.541	-0.065	1.1
C=Cc1cccc(S(=O)(=O)NC[N+](=O)[O-])c1 + hydrogen bromide, Br -> CC(Br)c1cccc(S(=O)(=O)NC[N+](=O)[O-])c1	-0.686	-0.208	3.5
C=Cc1cccc(S(=O)(=O)NC[N+](=O)[O-])c1 + nitric acid, O[N+](=O)[O-] -> C=Cc1ccc([N+](=O)[O-])c(S(=O)(=O)NC[N+](=O)[O-])c1 + water, O	-1.058	-0.976	16.5
C=Cc1cccc(S(=O)(=O)NC[N+](=O)[O-])c1 + bromine, BrBr -> O=[N+]([O-])CNS(=O)(=O)c1cccc(C(Br)CBr)c1	-1.086	-0.568	9.6
CC(=O)CNS(=O)(=O)c1cccc(C#N)c1 + nitric acid, O[N+](=O)[O-] -> CC(=O)CNS(=O)(=O)c1ccc([N+](=O)[O-])c(C#N)c1 + water, O	-0.956	-0.879	14.9
CC(=O)CNS(=O)(=O)c1cccc(C#N)c1 + hydrogen cyanide, C#N -> CC(O)(C#N)CNS(=O)(=O)c1cccc(C#N)c1	-0.397	0.099	-1.7
CC(=O)CNS(=O)(=O)c1cccc(C#N)c1 + hydrogen, [H][H] -> CC(O)CNS(=O)(=O)c1cccc(C#N)c1	-0.624	-0.237	4.0
CC(=O)CNS(=O)(=O)c1cccc(C#N)c1 + nitric acid, O[N+](=O)[O-] -> CC(=O)CNS(=O)(=O)c1cc(C#N)ccc1[N+](=O)[O-] + water, O	-0.956	-0.884	14.9
CC(=O)CNS(=O)(=O)c1cccc(C(=O)O)c1 + methanol, CO -> COC(=O)c1cccc(S(=O)(=O)NCC(C)=O)c1 + water, O	-0.230	-0.173	2.9
CC(=O)CNS(=O)(=O)c1cccc(C(=O)O)c1 + hydrogen cyanide, C#N -> CC(O)(C#N)CNS(=O)(=O)c1cccc(C(=O)O)c1	-0.439	0.068	-1.2
CC(=O)CNS(=O)(=O)c1cccc(C(=O)O)c1 -> CC(=O)CNS(=O)(=O)c1ccccc1 + carbon dioxide, O=C=O	-0.175	-0.673	11.4
CC(=O)CNS(=O)(=O)c1cccc(C(=O)O)c1 + methylamine, CN -> CNC(=O)c1cccc(S(=O)(=O)NCC(C)=O)c1 + water, O	-0.271	-0.235	4.0
CC(=O)CNS(=O)(=O)c1cccc(C(F)(F)F)c1 + hydrogen, [H][H] -> CC(O)CNS(=O)(=O)c1cccc(C(F)(F)F)c1	-0.572	-0.185	3.1
CC(=O)CNS(=O)(=O)c1cccc(C(F)(F)F)c1 + chlorine, ClCl -> O=C(CCl)CNS(=O)(=O)c1cccc(C(F)(F)F)c1 + hydrogen chloride, Cl	-0.988	-0.956	16.2
CC(=O)CNS(=O)(=O)c1cccc(C(F)(F)F)c1 + nitric acid, O[N+](=O)[O-] -> CC(=O)CNS(=O)(=O)c1ccc([N+](=O)[O-])c(C(F)(F)F)c1 + water, O	-0.877	-0.800	13.5
CC(=O)CNS(=O)(=O)c1cccc(C(F)(F)F)c1 + methane, C -> CC(=O)CNS(=O)(=O)c1cccc(C)c1 + fluoroform, FC(F)F	0.185	0.060	-1.0